**Geometry, computed (gas phase, Å, at the energy minimum)**

17
C5H9NO2
C -0.8028 0.9036 0.1541
C -0.0291 -0.3424 -0.1316
H -0.9372 1.4688 -0.7787
H -3.0487 2.2096 -0.0071
O -2.0556 0.5237 0.6725
N 1.2117 -0.4128 0.1139
H 1.2541 -2.3705 -0.7644
H -2.4201 2.3127 1.6530
H -0.5956 -1.1704 -0.5701
O 3.5322 -2.0959 -1.9175
C 3.1038 -1.3453 -1.0775
C 1.8834 -1.6463 -0.2393
H 3.5941 -0.3824 -0.8572
H -0.2451 1.5298 0.8559
C -2.8738 1.6461 0.9144
H -3.8212 1.2791 1.2964
H 2.2500 -2.1072 0.6831

Structure: COC/C=N/CC=O

17
C5H9NO2
H -0.0904 2.7931 -1.5443
H -1.8286 2.8140 -1.9197
C 1.7830 -1.7119 0.7162
C -0.9843 2.1767 -1.6759
C 0.3247 -2.0469 0.9166
O 2.2718 -0.6278 0.9079
N -0.4150 -1.0967 1.7147
C -0.6437 0.0617 1.2450
H 0.2773 -3.0267 1.3943
H 2.3964 -2.5540 0.3491
C -0.2619 0.6352 -0.0878
H -0.0953 -2.1763 -0.0903
H -1.2002 0.7483 1.8785
H 0.6783 1.1878 0.0220
H -0.8103 1.4791 -2.5006
O -1.3061 1.4915 -0.4872
H -0.0958 -0.1472 -0.8384

Structure: COC/C=N\CC=O

20
C5H12N2O
H 1.6597 1.1881 -2.8553
H -1.4915 0.7588 0.6322
H -3.5583 0.2506 1.7357
C -1.1183 -0.2331 0.9241
H 0.6749 -0.4444 2.1751
H -3.4200 -1.4221 1.1500
H 2.4887 1.7584 -1.4018
N 2.8679 -0.2718 -1.9892
C -3.1408 -0.7365 1.9555
H -3.5501 -1.0994 2.8930
H -1.3359 -0.9144 0.0900
C 0.3606 -0.1743 1.1700
H 3.6997 -0.0388 -2.5137
H 3.1702 -0.5454 -1.0621
N 1.2477 0.1569 0.3251
C 0.8005 0.5189 -1.0170
H 0.2887 -0.3293 -1.4821
C 1.9991 0.8924 -1.8621
H 0.0983 1.3574 -0.9714
O -1.7411 -0.6722 2.1040

Structure: COC/C=N\CCN